Heats of reaction, calculated (isolated molecules, 298.15 K, machine-learned potential, ±3 kJ/mol):

{"reaction": "O=[N+]([O-])CSC[N+](=O)[O-] + 3 [H][H] (hydrogen) ⇌ NCSC[N+](=O)[O-] + 2 O (water)", "type": "reduction of the nitro group with hydrogen", "reaction_enthalpy_kj_per_mol": -455.8, "delta_g_kj_per_mol": -444.3, "log10_k": 77.8}
{"reaction": "O=[N+]([O-])CSC[N+](=O)[O-] + ClCl (chlorine) ⇌ O=[N+]([O-])CSC(Cl)[N+](=O)[O-] + Cl (hydrogen chloride)", "type": "chlorination of a saturated carbon", "reaction_enthalpy_kj_per_mol": -84.7, "delta_g_kj_per_mol": -83.4, "log10_k": 14.6}
{"reaction": "O=[N+]([O-])CSC[N+](=O)[O-] + OO (hydrogen peroxide) ⇌ O=[N+]([O-])CS(=O)C[N+](=O)[O-] + O (water)", "type": "oxidation of the sulfur atom with hydrogen peroxide", "reaction_enthalpy_kj_per_mol": -179.8, "delta_g_kj_per_mol": -175.5, "log10_k": 30.7}